Enthalpies of isomers of C9H8BrFO (computed, isolated molecules, 298.15 K, ±0.9 kJ/mol):

| isomer | enthalpy above the lowest of these (kJ/mol) |
| --- | --- |
| Fc1ccc(/C=C/OCBr)cc1 | 1 |
| Fc1ccc(/C=C\OCBr)cc1 | 0 |